Calculated electron affinities of radicals (gas phase, 298.15 K, ±0.02 eV)

radical: anion, electron affinity (eV)
- CN(C)c1cncc(C[NH])c1: CN(C)c1cncc(C[NH-])c1, 1.149
- CN(C)c1cncc([NH])c1: CN(C)c1cncc([NH-])c1, 1.778
- CN(C)c1cncc(C[O])c1: CN(C)c1cncc(C[O-])c1, 2.297